## Calculated proton affinities (gas phase, 298.15 K, from a machine-learned potential, ±2 kJ/mol)

### O=C(O)OC1CCCC1

ion formed: atom, proton affinity (kJ/mol)
OC(=[OH+])OC1CCCC1: O, 827.8
O=C(O)[OH+]C1CCCC1: O, 748.3

### COC(=O)C1CN(C(C)C)CCO1

COC(=O)C1C[NH+](C(C)C)CCO1: N, 983.7
COC(=[OH+])C1CN(C(C)C)CCO1: O, 875.4
COC(=O)C1CN(C(C)C)CC[OH+]1: O, 856.1
C[OH+]C(=O)C1CN(C(C)C)CCO1: O, 799.1

### CN1CC2SCC3CCNCC32C1

C[NH+]1CC2SCC3CCNCC32C1: N, 976.9
CN1CC2SCC3CC[NH2+]CC32C1: N, 958.3
CN1CC2[SH+]CC3CCNCC32C1: S, 873.7

### CCC(CC1CC1)=NC

CCC(CC1CC1)=[NH+]C: N, 987.3

### C[Si](C)(C)C(O)CCN

C[Si](C)(C)C(O)CC[NH3+]: N, 964.3

### COc1cnccc1SC

COc1c[nH+]ccc1SC: N, 961.0
COc1cnccc1[SH+]C: S, 842.4
C[OH+]c1cnccc1SC: O, 800.6

### CN(C)C(Cl)NC(=O)c1ccccc1

C[NH+](C)C(Cl)NC(=O)c1ccccc1: N, 946.5
CN(C)C(Cl)NC(=[OH+])c1ccccc1: O, 930.4

### CCC(N)C(=O)NCO

CCC([NH3+])C(=O)NCO: N, 923.4
CCC(N)C(=[OH+])NCO: O, 911.4